Calculated geometry and vibrations of CS[C@@H](O)CCC(=O)O, C5H10O3S (isolated molecules, Å, at the energy minimum)

Harmonic vibrations (cm^-1): 33, 66, 82, 150, 178, 207, 214, 256, 352, 398, 461, 493, 574, 618, 635, 666, 739, 750, 793, 897, 930, 981, 990, 1038, 1058, 1136, 1179, 1222, 1264, 1286, 1330, 1342, 1355, 1391, 1443, 1464, 1475, 1475, 1486, 1495, 1798, 3050, 3053, 3058, 3072, 3097, 3107, 3141, 3159, 3683, 3769
Zero-point energy: 4.209 eV
Entropy at 298.15 K (vibrations below 60 cm^-1 counted as 60): 422.6 J/(mol K)
Rotational constants (GHz): 2.354, 0.805, 0.776

19
CS[C@@H](O)CCC(=O)O
C -1.3104 -1.6339 -2.2842
S -1.2809 -0.9407 -0.6237
C 0.5325 -0.9074 -0.4077
O 1.1791 -0.1162 -1.3620
C 0.8628 -0.5355 1.0409
C 0.0357 0.5680 1.6919
C 0.1631 1.9325 1.0815
O 0.7492 2.2203 0.0645
O -0.4702 2.8591 1.8169
H -0.7274 -1.0073 -2.9528
H -0.9174 -2.6485 -2.2830
H -2.3475 -1.6516 -2.6085
H 0.8805 -1.9236 -0.5913
H 1.0801 0.8063 -1.0856
H 1.9222 -0.2776 1.0690
H 0.7296 -1.4298 1.6498
H 0.3099 0.6656 2.7431
H -1.0275 0.3204 1.6873
H -0.3633 3.6999 1.3537